# Acidities (calculated, gas phase, 298.15 K, ±0.6 kcal/mol)

## OCOB(O)c1cnc2onnc2c1

ion formed: atom; deprotonation enthalpy (kcal/mol)
- [O-]COB(O)c1cnc2onnc2c1: O; 335.0
- [O-]B(OCO)c1cnc2onnc2c1: O; 337.6

## OCOCN(CNO)c1nnsn1

- [O-]COCN(CNO)c1nnsn1: O; 344.7
- [O-]NCN(COCO)c1nnsn1: O; 362.0

## OCOCc1cccc2nnccc12

- [O-]COCc1cccc2nnccc12: O; 350.1